Isomers (computed, gas phase, 298.15 K, machine-learned potential, ±1.2 kJ/mol)

C7H11NO3S:

isomer                          ΔH relative to the lowest isomer listed (kJ/mol)
C=C[C@@H]1CS[C@@H](OCC(N)=O)O1  0.0
C=C[C@@H]1CS[C@H](OCC(N)=O)O1   2.8

C14H14F3N5O:

isomer                                       ΔH relative to the lowest isomer listed (kJ/mol)
NC[C@@H](/C=C/c1cccnn1)Nc1cccc(OC(F)(F)F)n1  0.0
NC[C@@H](/C=C\c1cccnn1)Nc1cccc(OC(F)(F)F)n1  15.0

C6H13NOS:

isomer                 ΔH relative to the lowest isomer listed (kJ/mol)
CS[C@@H](C)CCC(N)=O    0.0
CC(=O)N[C@@H](C)CCS    9.9
CSC[C@@H](C)NC(C)=O    12.5
CS[C@@H](C)CNC(C)=O    14.9
CC(C)CC(=N)[S@@](C)=O  149.5

C7H8N2O2:

isomer                 ΔH relative to the lowest isomer listed (kJ/mol)
N#CCC(=O)/C=C\CC(N)=O  0.0
N#CCC(=O)/C=C/CC(N)=O  2.5